Computed isomers of C15H25ClN2O2S (gas phase, 298.15 K, machine-learned potential, ±4 kJ/mol):

| isomer | ΔH relative to the lowest isomer listed (kJ/mol) |
| --- | --- |
| C=C[C@@]1(CN)CN[C@@H](O[C@H]2[C@@H](C)[C@@H](SC)[C@@H]2Cl)[C@@H]1C(C)=O | 0.0 |
| ON[C@@]12CCCCC[C@@]13CCCC[C@@]3(Cl)[C@@H](N[C@H]1CS1)O2 | 37.6 |